Computed reaction energies (gas phase, 298.15 K, machine-learned potential, ±2 kJ/mol)

reaction	type	ΔH (kJ/mol)
OC=CC(F)F + Cl (hydrogen chloride) ⇌ OC(Cl)CC(F)F	addition of hydrogen chloride to the C=C bond	-66
OC=CC(F)F + Cl (hydrogen chloride) ⇌ OCC(Cl)C(F)F	addition of hydrogen chloride to the C=C bond	-43
OC=CC(F)F + C (methane) ⇌ CC=CO + FCF	exchange of groups with methane	33
OC=CC(F)F + O (water) ⇌ OC(O)CC(F)F	addition of water to the C=C bond	-70
OC=CC(F)F + ClCl (chlorine) ⇌ OC=CC(F)(F)Cl + Cl (hydrogen chloride)	chlorination of a saturated carbon	-123
OC=CC(F)F + C=CC=C (1,3-butadiene) ⇌ OC1CC=CCC1C(F)F	Diels-Alder reaction with 1,3-butadiene	-166
OC=CC(F)F + BrBr (bromine) ⇌ OC(Br)C(Br)C(F)F	addition of bromine to the C=C bond	-99
OC=CC(F)F + [H][H] (hydrogen) ⇌ OCCC(F)F	hydrogenation of the C=C bond	-112
OC=CC1CC1 + [H][H] (hydrogen) ⇌ CC(C)C=CO	opening of the three-membered ring with hydrogen	-151
OC=CC1CC1 + Br (hydrogen bromide) ⇌ OC(Br)CC1CC1	addition of hydrogen bromide to the C=C bond	-69
OC=CC1CC1 + C=CC=C (1,3-butadiene) ⇌ OC1CC=CCC1C1CC1	Diels-Alder reaction with 1,3-butadiene	-160
OC=CC1CC1 + O (water) ⇌ OCC(O)C1CC1	addition of water to the C=C bond	-33
OC=CC1CC1 + [H][H] (hydrogen) ⇌ OCCC1CC1 ((2-hydroxyethyl)cyclopropane)	hydrogenation of the C=C bond	-102
OC=CC1CC1 + [H][H] (hydrogen) ⇌ CCCC=CO	opening of the three-membered ring with hydrogen	-147
OC=CC1CC1 + C (methane) ⇌ C=CO (vinyl alcohol) + CC1CC1 (methylcyclopropane)	exchange of groups with methane	21
OC=CC1CC1 + ClCl (chlorine) ⇌ OC=CC1CC1Cl + Cl (hydrogen chloride)	chlorination of a saturated carbon	-119
OC=CC1CO1 + O (water) ⇌ OC(O)CC1CO1	addition of water to the C=C bond	-57
OC=CC1CO1 + [H][H] (hydrogen) ⇌ OCCC1CO1 ((2-hydroxyethyl)oxirane)	hydrogenation of the C=C bond	-95
OC=CC1CO1 + Cl (hydrogen chloride) ⇌ OC(Cl)CC1CO1	addition of hydrogen chloride to the C=C bond	-56
OC=CC1CO1 + O (water) ⇌ OCC(O)C1CO1	addition of water to the C=C bond	-23
OC=CC1CO1 + O (water) ⇌ OC=CC(O)CO	opening of the epoxide with water	-91
OC=CC1CO1 + ClCl (chlorine) ⇌ OC=CC1OC1Cl + Cl (hydrogen chloride)	chlorination of a saturated carbon	-125
OC=CC1CO1 + C=CC=C (1,3-butadiene) ⇌ OC1CC=CCC1C1CO1	Diels-Alder reaction with 1,3-butadiene	-151
OC=CC1CO1 + Br (hydrogen bromide) ⇌ OC(Br)CC1CO1	addition of hydrogen bromide to the C=C bond	-62